A relaxed molecule, calculated positions (Å). Atoms in the order of the SMILES, hydrogens last

CN(C)/N=C/C=C\C(F)(F)F

atom	x (Å)	y (Å)	z (Å)
C1	-2.536	-0.458	1.911
N2	-1.412	-0.807	1.064
C3	-1.738	-1.424	-0.204
N4	-0.425	0.101	1.128
C5	0.427	0.204	0.159
C6	1.502	1.155	0.332
C7	2.477	1.416	-0.550
C8	2.598	0.735	-1.872
F9	1.506	0.889	-2.641
F10	2.788	-0.591	-1.759
F11	3.634	1.221	-2.563
H12	-2.146	-0.060	2.841
H13	-3.123	-1.351	2.115
H14	-3.181	0.293	1.445
H15	-2.603	-2.063	-0.059
H16	-1.966	-0.676	-0.973
H17	-0.911	-2.041	-0.553
H18	0.375	-0.387	-0.748
H19	1.492	1.694	1.270
H20	3.242	2.148	-0.342